Enthalpies of homolysis, calculated (isolated molecules, 298.15 K, some bonds left out, machine-learned potential, ±0.02 eV):

CC(=O)C1CN(Cl)CCO1

bond: radicals formed; enthalpy of homolysis (eV)
Cl-N: CC(=O)C1C[N]CCO1 + [Cl] (chlorine atom); 2.531
C-C: C[C]=O (acetyl radical) + ClN1C[CH]OCC1; 3.499
C-C: [CH3] (methyl radical) + O=[C]C1CN(Cl)CCO1; 3.745
C-H: [CH2]C(=O)C1CN(Cl)CCO1 + [H] (hydrogen atom); 4.207
C-H: CC(=O)C1CN(Cl)C[CH]O1 + [H] (hydrogen atom); 4.242

O=C(O)C1CC(F)OC1=O

C-C: O=[C]O + O=C1[CH]CC(F)O1; 3.693
C-H: O=C(O)[C]1CC(F)OC1=O + [H] (hydrogen atom); 3.938
C-H: O=C(O)C1[CH]C(F)OC1=O + [H] (hydrogen atom); 4.436
C-H: O=C(O)C1C[C](F)OC1=O + [H] (hydrogen atom); 4.464
C-O: O=[C]C1CC(F)OC1=O + [OH] (hydroxyl radical); 4.817
O-H: [O]C(=O)C1CC(F)OC1=O + [H] (hydrogen atom); 4.856
C-F: O=C(O)C1C[CH]OC1=O + [F] (fluorine atom); 5.100

C#CCC=Cc1cccc(CC=C)c1

C-H: C#C[CH]C=Cc1cccc(CC=C)c1 + [H] (hydrogen atom); 3.257
C-H: C#CCC=Cc1cccc([CH]C=C)c1 + [H] (hydrogen atom); 3.548
C-C: C#CCC=Cc1c[c]ccc1 + [CH2]C=C (allyl radical); 3.823
C-C: C#CCC=Cc1cccc([CH2])c1 + [CH]=C (vinyl radical); 3.855
C-C: C#C[CH2] + [CH]=Cc1cccc(CC=C)c1; 3.889
C-H: C#CCC=[C]c1cccc(CC=C)c1 + [H] (hydrogen atom); 4.536
C-C: [C]#C + [CH2]C=Cc1cccc(CC=C)c1; 4.579
C-H: C#CCC=Cc1cccc(C[C]=C)c1 + [H] (hydrogen atom); 4.670
C-H: C#CC[C]=Cc1cccc(CC=C)c1 + [H] (hydrogen atom); 4.740
C-H: [CH]=CCc1cccc(C=CCC#C)c1 + [H] (hydrogen atom); 4.840
C-H: C#CCC=Cc1[c]c(CC=C)ccc1 + [H] (hydrogen atom); 4.852
C-H: C#CCC=Cc1[c]ccc(CC=C)c1 + [H] (hydrogen atom); 4.865
C-H: C#CCC=Cc1c[c]cc(CC=C)c1 + [H] (hydrogen atom); 4.880
C-H: C#CCC=Cc1cc[c]c(CC=C)c1 + [H] (hydrogen atom); 4.902
C-C: [CH]=CCC#C + C=CCc1c[c]ccc1; 5.090
C-H: [C]#CCC=Cc1cccc(CC=C)c1 + [H] (hydrogen atom); 5.782

COC(=O)CC(=O)NCC(F)(F)F

C-C: [CH2]C(=O)OC + O=[C]NCC(F)(F)F; 3.734
C-O: [CH3] (methyl radical) + [O]C(=O)CC(=O)NCC(F)(F)F; 3.943
C-C: CO[C]=O + [CH2]C(=O)NCC(F)(F)F; 3.949
C-C: [CH2]NC(=O)CC(=O)OC + F[C](F)F; 4.009
C-H: COC(=O)[CH]C(=O)NCC(F)(F)F + [H] (hydrogen atom); 4.035
C-H: COC(=O)CC(=O)N[CH]C(F)(F)F + [H] (hydrogen atom); 4.102
C-N: COC(=O)CC([NH])=O + [CH2]C(F)(F)F; 4.323
C-H: [CH2]OC(=O)CC(=O)NCC(F)(F)F + [H] (hydrogen atom); 4.343
C-N: COC(=O)C[C]=O + [NH]CC(F)(F)F; 4.369
C-O: C[O] (methoxy radical) + O=[C]CC(=O)NCC(F)(F)F; 4.432
N-H: COC(=O)CC(=O)[N]CC(F)(F)F + [H] (hydrogen atom); 4.880
C-F: COC(=O)CC(=O)NC[C](F)F + [F] (fluorine atom); 5.547